## Acidities (calculated, gas phase, 298.15 K, ±0.5 kcal/mol)

### NC(=O)c1cc(C(=O)O)n[nH]1

ion formed: atom; deprotonation enthalpy (kcal/mol)
- NC(=O)c1cc(C(=O)O)n[n-]1: N; 323.1
- [NH-]C(=O)c1cc(C(=O)O)n[nH]1: N; 338.4
- NC(=O)c1cc(C(=O)[O-])n[nH]1: O; 339.5

### CS(=O)(=O)C1CCC(C#N)C1

- [CH2-]S(=O)(=O)C1CCC(C#N)C1: C; 357.1
- CS(=O)(=O)[C-]1CCC(C#N)C1: C; 360.7
- CS(=O)(=O)C1CC[C-](C#N)C1: C; 362.0

### CC(=O)Oc1cccc(S(C)(=O)=O)c1

- [CH2-]C(=O)Oc1cccc(S(C)(=O)=O)c1: C; 353.1
- [CH2-]S(=O)(=O)c1cccc(OC(C)=O)c1: C; 360.5

### C#Cc1ccc(O)cn1

- C#Cc1ccc([O-])cn1: O; 335.8
- [C-]#Cc1ccc(O)cn1: C; 370.3